Computed reaction thermochemistry (isolated molecules, 298.15 K, from a machine-learned potential, ±4 kJ/mol)

reaction: reaction enthalpy (kJ/mol) | Gibbs energy of reaction (kJ/mol)
CC(C)(C)c1cnccc1C(F)(F)F + nitric acid, O[N+](=O)[O-] ⇌ CC(C)(C)c1cncc([N+](=O)[O-])c1C(F)(F)F + water, O: -78 | -71
CC(C)(C)c1cnccc1C(F)(F)F + nitric acid, O[N+](=O)[O-] ⇌ CC(C)(C)c1cnc([N+](=O)[O-])cc1C(F)(F)F + water, O: -115 | -109
CC(C)(C)c1cnccc1C(F)(F)F + chlorine, ClCl ⇌ CC(C)(C)c1cncc(Cl)c1C(F)(F)F + hydrogen chloride, Cl: -89 | -86
CC(C)(C)c1cnccc1C(F)(F)F + methane, C ⇌ Cc1ccncc1C(C)(C)C + fluoroform, FC(F)F: 0 | -9
CC(C)(C)c1cnccc1C(F)(F)F + chlorine, ClCl ⇌ CC(C)(CCl)c1cnccc1C(F)(F)F + hydrogen chloride, Cl: -118 | -115
CC(C)(C)c1cnccc1C(F)(F)F + chlorine, ClCl ⇌ CC(C)(C)c1cnc(Cl)cc1C(F)(F)F + hydrogen chloride, Cl: -126 | -124
CC(C)(C)c1cnccc1C(F)(F)F + methane, C ⇌ isobutane, CC(C)C + Cc1cnccc1C(F)(F)F: -21 | -34